Distorted molecules: calculated positions (Å), displacements from the relaxed shape (Å), forces (kJ/mol/Å, ±0.9) and work on the way back, half of force times distance (kJ/mol); atoms in the order of the SMILES, hydrogens last

## CS[C@H]1CCC=C[C@H]1C(C)(C)C

atom x y z dx dy dz Fx Fy Fz work
C1 0.276 2.857 -2.048 -0.067 0.049 -0.019 529.2 -61.1 558.8 24.5
S2 0.493 1.118 -1.678 -0.072 0.055 -0.035 -39.7 -43.6 19.4 0.1
C3 -0.454 1.062 -0.060 -0.081 0.070 0.022 -50.7 -505.8 -272.7 18.6
C4 -1.900 1.376 -0.263 -0.053 0.033 0.037 37.9 7.0 -278.1 6.0
C5 -2.632 0.396 -1.321 -0.115 0.015 -0.049 972.9 -81.2 111.8 59.3
C6 -2.112 -1.030 -1.062 0.042 0.009 -0.096 -115.0 -18.4 181.3 11.2
C7 -1.187 -1.333 -0.072 -0.013 0.047 0.054 -493.8 -502.3 -564.7 23.8
C8 -0.391 -0.498 0.577 -0.087 -0.113 -0.026 617.8 658.4 -81.6 63.0
C9 1.015 -0.971 1.028 -0.082 -0.018 0.063 212.0 -61.4 -287.7 17.2
C10 1.933 0.187 1.514 -0.063 0.023 0.021 157.1 -110.1 -72.9 7.0
C11 1.720 -1.687 -0.275 -0.076 -0.031 -0.075 632.8 345.4 957.6 65.3
C12 0.917 -2.029 2.103 0.011 -0.054 0.012 48.2 411.4 194.1 9.7
H13 -0.573 3.097 -2.410 0.099 0.068 -0.059 -590.8 158.2 -183.8 18.4
H14 0.978 3.109 -2.743 -0.050 0.071 0.099 199.1 37.8 -201.3 13.6
H15 0.644 3.501 -1.114 0.043 0.075 0.055 -126.5 -116.5 -168.4 11.7
H16 0.120 1.724 0.425 0.039 -0.010 -0.152 137.9 224.9 258.5 18.1
H17 -1.914 2.414 -0.637 0.037 0.042 0.005 -66.9 -28.6 42.5 1.7
H18 -2.326 1.242 0.676 0.018 -0.040 0.003 -126.5 23.5 157.4 1.4
H19 -2.182 0.585 -2.285 0.039 -0.030 0.013 -56.5 70.8 -57.6 2.5
H20 -3.559 0.547 -1.222 0.042 0.044 0.004 -694.2 62.9 26.8 13.1
H21 -2.791 -1.785 -1.536 -0.073 0.035 -0.075 115.4 23.2 55.8 5.9
H22 -1.011 -2.398 0.127 -0.020 0.033 0.069 -26.9 20.6 -25.1 0.3
H23 -0.736 -0.328 1.466 0.039 -0.129 -0.112 -261.4 130.6 532.7 43.4
H24 1.601 0.720 2.376 0.080 0.029 0.052 -100.0 72.1 26.9 2.3
H25 2.918 -0.197 1.950 -0.016 0.061 0.092 -106.8 -6.5 -97.3 3.8
H26 2.202 0.827 0.646 -0.032 -0.058 -0.066 -26.5 -11.1 79.5 1.9
H27 2.839 -2.162 0.129 0.095 -0.093 -0.017 -278.4 143.8 -103.2 19.0
H28 1.913 -1.083 -0.999 -0.096 -0.109 0.022 100.1 362.1 -428.2 29.2
H29 1.259 -2.442 -0.499 0.062 0.038 0.089 -510.3 -772.0 -260.9 42.1
H30 0.248 -2.738 1.821 -0.005 0.056 0.030 -168.0 -238.8 -48.0 7.0
H31 0.489 -1.420 3.012 0.015 0.084 0.036 81.1 -154.9 -109.6 7.9
H32 1.923 -2.376 2.283 0.055 0.030 -0.089 -2.2 -40.4 37.8 2.3

Sum of the work: 551.5 kJ/mol. Energy above the relaxed shape: 527.3 kJ/mol

## O=C(Cc1ccc(Cl)cc1)SCF

atom x y z dx dy dz Fx Fy Fz work
O1 -2.392 0.073 -0.608 0.000 0.000 0.000 0.4 0.5 0.1 0.0
C2 -1.586 -0.798 -0.416 0.000 0.000 0.000 -1.0 -0.5 1.0 0.0
C3 -0.863 -0.995 0.901 0.000 0.000 0.000 3.0 2.7 -2.0 0.0
C4 0.286 -0.021 1.004 0.000 0.000 0.000 46.1 -56.9 -7.6 0.0
C5 0.038 1.340 1.176 0.000 0.000 0.000 16.7 79.0 8.2 0.0
C6 1.087 2.247 1.255 0.000 0.000 0.000 72.9 -164.8 -22.7 0.0
C7 2.414 1.676 1.144 0.021 -0.107 -0.015 -190.1 763.0 101.2 43.6
Cl8 3.704 2.908 1.264 0.000 0.000 0.000 -33.5 -77.6 -9.2 0.0
C9 2.663 0.435 0.981 0.000 0.000 0.000 152.2 -476.5 -63.4 0.0
C10 1.603 -0.461 0.904 0.000 0.000 0.000 -86.7 -51.5 -3.9 0.0
S11 -1.071 -1.961 -1.672 0.000 0.000 0.000 0.7 0.3 0.5 0.0
C12 -2.082 -1.375 -3.026 0.000 0.000 0.000 -1.4 3.0 0.6 0.0
F13 -3.303 -2.007 -3.051 0.000 0.000 0.000 -0.4 -0.8 -0.1 0.0
H14 -1.590 -0.815 1.691 0.000 0.000 0.000 -0.9 0.3 1.3 0.0
H15 -0.500 -2.018 0.979 0.000 0.000 0.000 0.7 -1.3 -0.2 0.0
H16 -0.981 1.694 1.240 0.000 0.000 0.000 -3.8 -0.8 0.3 0.0
H17 0.899 3.302 1.391 0.000 0.000 0.000 27.7 -5.0 -1.4 0.0
H18 3.685 0.094 0.908 0.000 0.000 0.000 -1.4 -12.5 -1.7 0.0
H19 1.808 -1.515 0.766 0.000 0.000 0.000 -2.9 1.5 0.2 0.0
H20 -1.558 -1.597 -3.952 0.000 0.000 0.000 0.9 -0.8 -1.0 0.0
H21 -2.245 -0.308 -2.894 0.000 0.000 0.000 0.8 -1.4 0.0 0.0

Sum of the work: 43.6 kJ/mol. Energy above the relaxed shape: 40.8 kJ/mol

## N#Cc1ccc(/C=C/Cc2ccc(N)cc2)cc1

atom x y z dx dy dz Fx Fy Fz work
N1 4.995 4.547 -3.014 0.031 -0.024 0.030 8.7 19.0 -12.6 0.3
C2 4.182 3.930 -2.469 -0.002 0.000 0.006 -22.8 -52.8 13.3 -0.1
C3 3.222 3.115 -1.770 0.005 -0.025 0.000 -11.3 -64.3 -250.1 -0.8
C4 3.001 3.330 -0.457 0.006 -0.031 -0.049 127.0 273.2 321.1 11.7
C5 2.095 2.624 0.267 0.033 0.028 -0.003 -224.6 -258.1 10.6 7.3
C6 1.332 1.563 -0.408 0.006 -0.040 -0.020 152.7 263.3 211.7 6.9
C7 0.343 0.785 0.291 0.031 0.000 0.004 -92.5 -108.6 -1.2 1.4
C8 -0.252 1.087 1.451 0.018 0.009 -0.003 10.2 -5.7 23.1 0.0
C9 -1.283 0.255 2.165 0.039 0.012 0.035 -225.9 12.3 -424.1 11.8
C10 -1.661 -1.064 1.440 -0.003 -0.026 0.018 118.3 181.2 121.0 1.4
C11 -0.919 -2.190 1.710 0.024 0.017 0.033 -250.9 -173.6 -278.4 9.1
C12 -1.230 -3.383 0.989 -0.011 0.004 -0.011 108.3 -0.8 84.9 1.1
C13 -2.219 -3.422 0.010 0.011 0.007 -0.028 -31.1 23.4 19.3 0.4
N14 -2.473 -4.596 -0.729 0.003 0.002 -0.042 161.2 83.9 75.0 1.2
C15 -2.962 -2.242 -0.213 -0.014 0.019 0.015 36.9 -121.2 -40.9 1.7
C16 -2.646 -1.097 0.487 0.016 -0.009 0.030 -179.4 101.1 -112.3 3.6
C17 1.595 1.391 -1.741 0.021 0.005 0.006 -211.1 -236.6 -8.7 2.8
C18 2.470 2.104 -2.441 -0.035 -0.042 -0.001 259.5 245.3 -30.3 9.7
H19 3.556 4.162 0.119 -0.005 0.041 0.010 -71.3 -136.1 -122.7 3.2
H20 1.911 2.778 1.347 -0.005 0.016 0.019 34.4 7.8 -86.0 0.8
H21 -0.001 -0.138 -0.197 -0.006 -0.025 0.041 24.9 35.6 4.8 0.4
H22 0.020 1.994 1.968 0.020 0.002 -0.005 4.6 24.7 8.0 -0.1
H23 -2.222 0.839 2.267 0.002 -0.013 0.024 48.0 -6.6 -6.8 0.0
H24 -1.002 0.037 3.096 -0.016 0.013 -0.052 132.4 -76.7 361.4 11.0
H25 -0.187 -2.206 2.415 -0.033 -0.009 -0.004 187.3 2.5 176.7 3.5
H26 -0.638 -4.292 1.230 0.012 -0.012 0.013 -49.5 59.5 -30.0 0.8
H27 -2.218 -5.416 -0.222 -0.007 0.027 -0.015 7.1 -42.7 9.4 0.7
H28 -3.377 -4.656 -1.084 0.034 0.012 -0.032 -151.6 -9.2 -57.4 1.7
H29 -3.750 -2.298 -0.967 -0.017 -0.022 0.005 15.1 35.5 26.0 0.5
H30 -3.269 -0.202 0.232 -0.037 -0.007 -0.005 80.3 -65.6 50.9 1.4
H31 1.024 0.615 -2.245 0.002 0.000 0.022 9.2 6.2 -4.2 0.0
H32 2.661 1.945 -3.477 -0.022 -0.029 0.014 -4.1 -16.2 -51.5 0.1

Sum of the work: 93.6 kJ/mol. Energy above the relaxed shape: 91.7 kJ/mol

## C=C[C@H](S)O/C=C/c1ccncc1

atom x y z dx dy dz Fx Fy Fz work
C1 -0.617 -0.263 -4.421 -0.046 -0.021 0.055 162.8 471.0 -259.4 15.8
C2 -0.859 -1.159 -3.545 0.026 0.001 0.021 -153.4 -294.8 161.6 0.4
C3 -0.903 -0.954 -2.081 -0.034 -0.024 0.008 -12.6 410.1 -301.2 5.9
S4 -2.421 -1.143 -1.392 0.116 0.047 0.002 -252.0 -122.5 200.3 17.3
O5 -0.380 0.363 -1.866 -0.024 0.007 -0.034 94.6 47.4 252.3 5.3
C6 0.057 0.599 -0.548 -0.028 -0.027 0.033 1.0 -84.1 132.6 -3.3
C7 -0.060 -0.237 0.652 -0.094 -0.078 0.151 268.4 795.5 -632.7 91.4
C8 0.516 0.276 1.796 -0.049 0.022 -0.006 75.8 114.9 333.8 1.6
C9 1.522 1.326 1.991 -0.003 0.070 0.024 -307.0 -293.3 -668.0 17.8
C10 1.871 1.649 3.131 -0.079 0.061 -0.114 320.2 284.9 1148.7 69.4
N11 1.297 1.038 4.439 -0.214 0.040 0.078 769.0 867.4 -139.0 70.4
C12 0.628 0.136 4.119 0.020 0.107 -0.079 -587.8 -833.6 745.1 79.9
C13 0.093 -0.229 2.995 -0.020 0.144 0.031 -197.3 -287.1 -583.3 27.7
H14 -0.747 -0.504 -5.476 -0.125 -0.025 0.052 16.4 12.4 26.4 0.5
H15 -0.227 0.850 -4.200 0.033 0.099 -0.011 -103.9 -276.0 -29.4 15.2
H16 -1.244 -2.148 -3.850 -0.043 0.004 0.009 33.9 51.0 9.0 0.6
H17 -0.296 -1.569 -1.635 -0.051 0.111 -0.038 328.3 -356.8 243.9 32.8
H18 -3.091 -0.527 -2.312 0.078 -0.011 0.048 -63.3 58.6 -87.0 4.9
H19 0.566 1.603 -0.494 0.064 -0.020 0.053 -80.4 -120.7 -11.6 1.7
H20 -0.452 -1.084 0.453 0.009 0.035 -0.020 -267.4 -565.6 -3.0 11.1
H21 1.945 1.738 1.136 -0.013 -0.024 0.019 92.4 70.8 -122.7 2.6
H22 2.725 2.315 3.574 0.034 -0.051 0.194 -168.1 -86.1 -186.1 18.7
H23 0.252 -0.562 5.198 -0.006 -0.111 0.095 61.7 153.3 -292.4 22.6
H24 -0.569 -1.068 2.881 0.057 0.091 -0.028 -31.2 -16.7 61.9 2.5

Sum of the work: 512.8 kJ/mol. Energy above the relaxed shape: 523.4 kJ/mol